# Bond strengths, calculated (gas phase, 298.15 K, from a machine-learned potential, ±0.5 kcal/mol)

## C#CC1CCCCC1c1ccccc1

bond	radicals formed	bond dissociation enthalpy (kcal/mol)
C-H	C#C[C]1CCCCC1c1ccccc1 + [H]	87.8
C-H	C#CC1CCCC[C]1c1ccccc1 + [H]	89.6
C-H	C#CC1CCC[CH]C1c1ccccc1 + [H]	98.9
C-H	C#CC1C[CH]CCC1c1ccccc1 + [H]	99.1
C-H	C#CC1CC[CH]CC1c1ccccc1 + [H]	99.2
C-H	C#CC1[CH]CCCC1c1ccccc1 + [H]	99.9
C-C	C#CC1[CH]CCCC1 + [c]1ccccc1	102.6
C-H	C#CC1CCCCC1c1[c]cccc1 + [H]	111.8
C-H	C#CC1CCCCC1c1c[c]ccc1 + [H]	112.4
C-H	C#CC1CCCCC1c1cc[c]cc1 + [H]	112.8
C-C	[C]#C + [CH]1CCCCC1c1ccccc1	124.1
C-H	[C]#CC1CCCCC1c1ccccc1 + [H]	133.0

## C=CC1CCCCC1C(=O)OC

bond	radicals formed	bond dissociation enthalpy (kcal/mol)
C-H	C=C[C]1CCCCC1C(=O)OC + [H]	85.5
C-O	C=CC1CCCCC1C([O])=O + [CH3]	87.7
C-H	C=CC1CCCC[C]1C(=O)OC + [H]	93.1
C-C	C=CC1[CH]CCCC1 + CO[C]=O	93.5
C-H	C=CC1CC[CH]CC1C(=O)OC + [H]	99.1
C-H	C=CC1C[CH]CCC1C(=O)OC + [H]	99.2
C-H	C=CC1[CH]CCCC1C(=O)OC + [H]	99.4
C-H	[CH2]OC(=O)C1CCCCC1C=C + [H]	99.4
C-H	C=CC1CCC[CH]C1C(=O)OC + [H]	99.9
C-O	C=CC1CCCCC1[C]=O + C[O]	100.7
C-C	[CH]=C + COC(=O)C1[CH]CCCC1	100.8
C-H	C=[C]C1CCCCC1C(=O)OC + [H]	108.3
C-H	[CH]=CC1CCCCC1C(=O)OC + [H]	111.5

## C=CC1CCCCC1C(C)=O

bond	radicals formed	bond dissociation enthalpy (kcal/mol)
C-C	C=CC1[CH]CCCC1 + C[C]=O	83.0
C-C	C=CC1CCCCC1[C]=O + [CH3]	84.5
C-H	C=C[C]1CCCCC1C(C)=O + [H]	85.4
C-H	C=CC1CCCC[C]1C(C)=O + [H]	90.4
C-H	[CH2]C(=O)C1CCCCC1C=C + [H]	96.1
C-H	C=CC1CC[CH]CC1C(C)=O + [H]	99.0
C-H	C=CC1C[CH]CCC1C(C)=O + [H]	99.2
C-H	C=CC1[CH]CCCC1C(C)=O + [H]	99.2
C-H	C=CC1CCC[CH]C1C(C)=O + [H]	99.6
C-C	[CH]=C + CC(=O)C1[CH]CCCC1	100.2
C-H	C=[C]C1CCCCC1C(C)=O + [H]	107.9
C-H	[CH]=CC1CCCCC1C(C)=O + [H]	111.3

## C=CC1CCCCC1C(C)C

bond	radicals formed	bond dissociation enthalpy (kcal/mol)
C-H	C=C[C]1CCCCC1C(C)C + [H]	85.3
C-C	C=CC1[CH]CCCC1 + C[CH]C	85.6
C-C	C=CC1CCCCC1[CH]C + [CH3]	86.8
C-H	C=CC1CCCCC1[C](C)C + [H]	95.9
C-H	C=CC1CCCC[C]1C(C)C + [H]	97.4
C-H	C=CC1CCC[CH]C1C(C)C + [H]	98.4
C-H	C=CC1C[CH]CCC1C(C)C + [H]	98.9
C-H	C=CC1CC[CH]CC1C(C)C + [H]	99.0
C-H	C=CC1[CH]CCCC1C(C)C + [H]	99.4
C-C	[CH]=C + CC(C)C1[CH]CCCC1	99.4
C-H	[CH2]C(C)C1CCCCC1C=C + [H]	101.1
C-H	C=[C]C1CCCCC1C(C)C + [H]	107.7
C-H	[CH]=CC1CCCCC1C(C)C + [H]	110.9

## C=CC1CCCCC1C(N)=O

bond	radicals formed	bond dissociation enthalpy (kcal/mol)
C-H	C=C[C]1CCCCC1C(N)=O + [H]	82.9
C-C	C=CC1[CH]CCCC1 + N[C]=O	87.0
C-H	C=CC1CCCC[C]1C(N)=O + [H]	94.3
C-N	C=CC1CCCCC1[C]=O + [NH2]	98.9
C-H	C=CC1CC[CH]CC1C(N)=O + [H]	99.0
C-H	C=CC1[CH]CCCC1C(N)=O + [H]	99.2
C-H	C=CC1C[CH]CCC1C(N)=O + [H]	99.2
C-H	C=CC1CCC[CH]C1C(N)=O + [H]	99.8
C-C	[CH]=C + NC(=O)C1[CH]CCCC1	100.5
C-H	C=[C]C1CCCCC1C(N)=O + [H]	107.8
C-H	[CH]=CC1CCCCC1C(N)=O + [H]	110.9
N-H	C=CC1CCCCC1C([NH])=O + [H]	111.8

## C=CC1CCCCC1C=C

bond	radicals formed	bond dissociation enthalpy (kcal/mol)
C-H	C=C[C]1CCCCC1C=C + [H]	84.6
C-H	C=CC1C[CH]CCC1C=C + [H]	99.0
C-H	C=CC1[CH]CCCC1C=C + [H]	99.3
C-C	[CH]=C + C=CC1[CH]CCCC1	99.8
C-H	C=[C]C1CCCCC1C=C + [H]	107.9
C-H	[CH]=CC1CCCCC1C=C + [H]	111.0